Conformers, computed (gas phase, atoms numbered as in the SMILES, hydrogens last, machine-learned potential, ±0.4 kJ/mol)

C[C@H]1C[C@@H](NN)[C@H](C(N)=O)[C@@H]2C[C@H](O)SC[C@]12S:

conformer: shape | energy above the lowest (kJ/mol)
1: C3-C4-N5-N6 63°; C4-N5-N6-H27 -31°; C4-C7-C8-N9 12°; C7-C8-N9-H30 175°; C12-C13-O14-H36 -177° | 0.0
2: C3-C4-N5-N6 -66°; C4-N5-N6-H27 -88°; C4-C7-C8-N9 167°; C7-C8-N9-H30 -11°; C12-C13-O14-H36 178°; C1 on C2 equatorial; N5 on C4 equatorial; C8 on C7 equatorial; C12 on C11 axial; C16 on C17 equatorial; S18 on C17 axial; C7 on C11 equatorial; O14 on C13 equatorial; S18 on C17 equatorial; C2 on C17 axial; hydrogen bond N5-H···O10 2.22 Å | 2.1
3: C3-C4-N5-N6 -67°; C4-N5-N6-H27 -90°; C4-C7-C8-N9 164°; C7-C8-N9-H30 -175°; C12-C13-O14-H36 -176°; hydrogen bond N5-H···O10 2.22 Å | 2.2
4: C3-C4-N5-N6 72°; C4-N5-N6-H27 97°; C4-C7-C8-N9 163°; C7-C8-N9-H30 -9°; C12-C13-O14-H36 -176° | 4.0

CSN1C[C@H](C)CC1=O:

1: C1-S2-N3-C4 95° | 0.0
2: C1-S2-N3-C4 -107° | 1.7
3: C1-S2-N3-C4 105° | 1.7

O=C(O)[C@@H]1C=C[C@H](CF)C=C1:

1: O1-C2-O3-H12 1°; O1-C2-C4-C5 8°; C6-C7-C8-F9 173° | 0.0
2: O1-C2-O3-H12 180°; O1-C2-C4-C5 -118°; C6-C7-C8-F9 -63° | 2.8
3: O1-C2-O3-H12 1°; O1-C2-C4-C5 -5°; C6-C7-C8-F9 -63° | 5.4
4: O1-C2-O3-H12 -178°; O1-C2-C4-C5 -84°; C6-C7-C8-F9 175° | 12.6
5: O1-C2-O3-H12 -178°; O1-C2-C4-C5 14°; C6-C7-C8-F9 174° | 23.1

O=C(O)[C@@H]1C=C[C@@H](CF)C=C1:

1: O1-C2-O3-H12 -1°; O1-C2-C4-C5 125°; C6-C7-C8-F9 -61° | 0.0
2: O1-C2-O3-H12 -179°; O1-C2-C4-C5 -89°; C6-C7-C8-F9 -173° | 12.1
3: O1-C2-O3-H12 -180°; O1-C2-C4-C5 -118°; C6-C7-C8-F9 63° | 16.6
4: O1-C2-O3-H12 -179°; O1-C2-C4-C5 10°; C6-C7-C8-F9 -174° | 23.3